Conformers, computed (isolated molecules, atoms numbered as in the SMILES, hydrogens last, machine-learned potential, ±0.4 kJ/mol)

Cc1ccc(NO)cc1/N=C/c1cccc(CCO)c1:

conformer	shape	ΔE (kJ/mol)
1	C4-C5-N6-O7 157°; C5-N6-O7-H27 123°; C8-C9-N10-C11 -47°; N10-C11-C12-C13 177°; C15-C16-C17-C18 91°	0.00
2	C4-C5-N6-O7 156°; C5-N6-O7-H27 124°; C8-C9-N10-C11 -46°; N10-C11-C12-C13 -2°; C15-C16-C17-C18 92°	0.51
3	C4-C5-N6-O7 29°; C5-N6-O7-H27 -122°; C8-C9-N10-C11 48°; N10-C11-C12-C13 -178°; C15-C16-C17-C18 94°	0.53
4	C4-C5-N6-O7 -27°; C5-N6-O7-H27 122°; C8-C9-N10-C11 48°; N10-C11-C12-C13 -175°; C15-C16-C17-C18 85°	0.71
5	C4-C5-N6-O7 -27°; C5-N6-O7-H27 122°; C8-C9-N10-C11 101°; N10-C11-C12-C13 -178°; C15-C16-C17-C18 95°	6.84

[O-]/[O+]=C\c1ccco1:

conformer	shape	ΔE (kJ/mol)
1	O2-C3-C4-C5 0°	0.00
2	O2-C3-C4-C5 180°	28.79

OC[C@@]1(Br)C[C@@H](/C=C\c2ccccn2)NCS1:

conformer	shape	ΔE (kJ/mol)
1	H18-O1-C2-C3 -59°; O1-C2-C3-Br4 -177°; C5-C6-C7-C8 -86°; C7-C8-C9-C10 -167°	0.00
2	H18-O1-C2-C3 61°; O1-C2-C3-Br4 -58°; C5-C6-C7-C8 -87°; C7-C8-C9-C10 -166°	0.91
3	H18-O1-C2-C3 45°; O1-C2-C3-Br4 60°; C5-C6-C7-C8 -74°; C7-C8-C9-C10 -179°; C2 on C3 axial; Br4 on C3 equatorial; C7 on C6 axial	10.26
4	H18-O1-C2-C3 -61°; O1-C2-C3-Br4 -175°; C5-C6-C7-C8 -134°; C7-C8-C9-C10 -40°	12.64